# Deprotonation enthalpies, computed (isolated molecules, 298.15 K, machine-learned potential, ±2 kJ/mol)

## CC(C)CC(=O)OCO

ion formed: atom; deprotonation enthalpy (kJ/mol)
- CC(C)[CH-]C(=O)OCO: C; 1514

## CC(C)CCCCCN

- CC(C)CCCCC[NH-]: N; 1644

## C#Cc1cc(S)ccn1

- C#Cc1cc([S-])ccn1: S; 1373
- [C-]#Cc1cc(S)ccn1: C; 1531